Calculated conformers (isolated molecules, atoms numbered as in the SMILES, hydrogens last, ±0.004 eV):

NCCC(=O)/C=C\C[N+](=O)[O-]

conformer	shape	ΔE (eV)
1	H12-N1-C2-C3 75°; N1-C2-C3-C4 -66°; C2-C3-C4-O5 -4°; C3-C4-C6-C7 -176°; C6-C7-C8-N9 175°	0.000
2	H12-N1-C2-C3 169°; N1-C2-C3-C4 67°; C2-C3-C4-O5 2°; C3-C4-C6-C7 -175°; C6-C7-C8-N9 174°	0.001
3	H12-N1-C2-C3 68°; N1-C2-C3-C4 177°; C2-C3-C4-O5 -2°; C3-C4-C6-C7 -176°; C6-C7-C8-N9 176°	0.067

NCC/C=C\C(=O)CC(=O)O

conformer	shape	ΔE (eV)
1	H12-N1-C2-C3 -58°; N1-C2-C3-C4 -69°; C2-C3-C4-C5 84°; C4-C5-C6-O7 39°; C5-C6-C8-C9 39°; hydrogen bond O11-H···N1 1.81 Å	0.000
2	H12-N1-C2-C3 -177°; N1-C2-C3-C4 -60°; C2-C3-C4-C5 101°; C4-C5-C6-O7 -8°; C5-C6-C8-C9 -176°; hydrogen bond O11-H···O7 1.71 Å	0.085
3	H12-N1-C2-C3 69°; N1-C2-C3-C4 -180°; C2-C3-C4-C5 88°; C4-C5-C6-O7 -14°; C5-C6-C8-C9 -165°; hydrogen bond O11-H···O7 1.72 Å	0.095
4	H12-N1-C2-C3 -56°; N1-C2-C3-C4 -67°; C2-C3-C4-C5 94°; C4-C5-C6-O7 16°; C5-C6-C8-C9 70°	0.096
5	H12-N1-C2-C3 -51°; N1-C2-C3-C4 -63°; C2-C3-C4-C5 99°; C4-C5-C6-O7 -15°; C5-C6-C8-C9 70°	0.107